Electron affinities of radicals (computed, gas phase, 298.15 K, ±2 kJ/mol)

radical: anion | electron affinity (kJ/mol)
C=CC(N=C=O)B([O])O: C=CC(N=C=O)B([O-])O | 360.5
CCOC1CSC([S])C1: CCOC1CSC([S-])C1 | 217.6
O=[N+]([O-])C1=C[N]C=C1: O=[N+]([O-])c1cc[n-]c1 | 325.0